Computed positions (Å), a relaxed molecule. Atoms in the order of the SMILES, hydrogens last

O=[N+]([O-])c1ccc(/N=C/C=C\C(F)F)cc1:

Bonds of each atom but hydrogen, with their lengths:
O1: N2 1.222
N2: O1 1.222, O3 1.223, C4 1.466
O3: N2 1.223
C4: N2 1.466, C5 1.385, C16 1.388
C5: C4 1.385, C6 1.387, H17 1.079
C6: C5 1.387, C7 1.397, H18 1.081
C7: C6 1.397, N8 1.406, C15 1.397
N8: C7 1.406, C9 1.280
C9: N8 1.280, C10 1.457, H19 1.088
C10: C9 1.457, C11 1.340, H20 1.082
C11: C10 1.340, C12 1.496, H21 1.082
C12: C11 1.496, F13 1.361, F14 1.357, H22 1.090
F13: C12 1.361
F14: C12 1.357
C15: C7 1.397, C16 1.385, H23 1.080
C16: C4 1.388, C15 1.385, H24 1.078

N8=C9 E: C7 and C10 on opposite sides
C10=C11 Z: C9 and C12 on the same side

atom x y z
O1 3.630 1.228 4.003
N2 3.017 0.237 3.636
O3 2.954 -0.815 4.257
C4 2.300 0.314 2.360
C5 1.602 -0.797 1.915
C6 0.920 -0.717 0.710
C7 0.945 0.465 -0.035
N8 0.291 0.588 -1.274
C9 -0.888 0.101 -1.378
C10 -1.566 0.177 -2.665
C11 -2.776 -0.318 -2.957
C12 -3.684 -1.058 -2.026
F13 -2.992 -1.885 -1.196
F14 -4.522 -1.836 -2.756
C15 1.684 1.559 0.422
C16 2.354 1.495 1.632
H17 1.604 -1.700 2.506
H18 0.392 -1.581 0.331
H19 -1.402 -0.351 -0.532
H20 -1.011 0.693 -3.437
H21 -3.186 -0.178 -3.948
H22 -4.298 -0.408 -1.402
H23 1.715 2.455 -0.181
H24 2.918 2.331 2.013